# Bonds broken and formed, computed (isolated molecules, 298.15 K, bond dissociation enthalpies in kJ/mol, ±1.9 kJ/mol)

C#Cc1cc[nH]c1 + methane (C) → Cc1cc[nH]c1 + acetylene (C#C); broken C-C in C#Cc1cc[nH]c1 615.6, C-H in methane (C) 438.0; formed C-C in Cc1cc[nH]c1 456.6, C-H in acetylene (C#C) 557.2; ΔH 1053.6 - 1013.8 = 39.8 kJ/mol